One bond to hydrogen stretched or pressed: computed positions (nm) and forces (kJ/mol/nm, ±9); atoms in the order of the SMILES, hydrogens last

molecule                           bond     relaxed length (nm)  length (nm)  force on H, away from its neighbour (kJ/mol/nm)  energy above the relaxed shape (kJ/mol)
O=C[C@H](/C=C/B(O)O)[C@H]1CO1      C10–H19  0.1084               0.0996       3732                                             15.0
[SiH3]CCCc1ccco1                   C3–H16   0.1092               0.1420       -4174                                            93.0
N#Cc1ccc([C@H](O)/C=C/c2cccs2)cc1  C4–H18   0.1080               0.0996       3668                                             14.3
CO/C(CSC)=N\CCc1ccccc1             C1–H17   0.1089               0.0958       6196                                             35.5

O=C[C@H](/C=C/B(O)O)[C@H]1CO1

atom  x (nm)   y (nm)   z (nm)   Fx (kJ/mol/nm)  Fy (kJ/mol/nm)  Fz (kJ/mol/nm)
O1    -0.0878  -0.0010  -0.3133  12              5               -17
C2    -0.1320  -0.0119  -0.2018  -9              -9              34
C3    -0.0529  -0.0675  -0.0843  15              3               -9
C4    -0.0051  0.0498   -0.0030  -29             -20             6
C5    -0.0521  0.0836   0.1177   12              9               -6
B6    -0.0039  0.2070   0.2003   10              10              -2
O7    0.0998   0.2885   0.1645   -10             -19             -4
O8    -0.0700  0.2346   0.3157   -4              0               7
C9    0.0615   -0.1531  -0.1312  2               -33             -25
C10   0.1112   -0.2613  -0.0468  1670            584             -3142
O11   0.0282   -0.2886  -0.1603  -40             24              -66
H12   -0.2336  0.0232   -0.1769  -2              6               -9
H13   -0.1207  -0.1278  -0.0235  4               4               0
H14   0.0714   0.1099   -0.0516  8               7               2
H15   -0.1297  0.0210   0.1608   1               3               -1
H16   0.1435   0.2626   0.0834   -4              9               3
H17   -0.0343  0.3118   0.3602   4               0               -5
H18   0.1285   -0.1074  -0.2030  -4              0               -8
H19   0.0680   -0.2774  0.0415   -1641           -610            3296
H20   0.2138   -0.2941  -0.0565  7               27              -54

[SiH3]CCCc1ccco1

atom  x (nm)   y (nm)   z (nm)   Fx (kJ/mol/nm)  Fy (kJ/mol/nm)  Fz (kJ/mol/nm)
Si1   -0.0136  -0.0197  -0.3250  -16             53              -37
C2    0.0468   0.0080   -0.1502  49              316             -145
C3    -0.0281  0.1202   -0.0784  462             2748            -1678
C4    0.0207   0.1428   0.0650   31              330             -132
C5    0.0064   0.0223   0.1503   -52             -75             -35
C6    0.0940   -0.0544  0.2199   6               -9              -13
C7    0.0173   -0.1593  0.2807   47              8               8
C8    -0.1108  -0.1382  0.2430   -54             0               -12
O9    -0.1199  -0.0282  0.1633   12              12              5
H10   0.0615   -0.1288  -0.3903  -1              -11             13
H11   -0.1572  -0.0546  -0.3240  7               -6              7
H12   0.0034   0.1036   -0.4049  8               -18             11
H13   0.0366   -0.0853  -0.0943  -51             5               63
H14   0.1539   0.0303   -0.1530  -19             -9              10
H15   -0.1348  0.0976   -0.0757  -4              247             -157
H16   -0.0142  0.2418   -0.1504  -455            -3573           2109
H17   0.1260   0.1710   0.0646   7               -5              2
H18   -0.0348  0.2257   0.1095   19              -22             -17
H19   0.2002   -0.0383  0.2268   -8              0               1
H20   0.0530   -0.2389  0.3436   -3              4               0
H21   -0.2032  -0.1893  0.2629   14              5               -2

N#Cc1ccc([C@H](O)/C=C/c2cccs2)cc1

atom  x (nm)   y (nm)   z (nm)   Fx (kJ/mol/nm)  Fy (kJ/mol/nm)  Fz (kJ/mol/nm)
N1    -0.1267  -0.4705  -0.4378  3               6               7
C2    -0.1321  -0.3837  -0.3613  -7              -9              -3
C3    -0.1389  -0.2762  -0.2665  12              54              67
C4    -0.2051  -0.1581  -0.2999  1512            -372            3184
C5    -0.2119  -0.0542  -0.2080  52              -9              89
C6    -0.1528  -0.0673  -0.0827  20              -1              -21
C7    -0.1564  0.0446   0.0187   10              -29             -1
O8    -0.2466  0.1438   -0.0282  -10             -4              -12
C9    -0.0198  0.1023   0.0402   -30             0               -24
C10   0.0391   0.1066   0.1603   6               3               40
C11   0.1701   0.1617   0.1896   29              4               -4
C12   0.2296   0.1696   0.3131   24              8               -31
C13   0.3583   0.2296   0.3093   -21             -12             41
C14   0.3944   0.2660   0.1829   -9              -5              -13
S15   0.2732   0.2277   0.0681   -7              1               13
C16   -0.0863  -0.1857  -0.0502  -13             34              6
C17   -0.0792  -0.2900  -0.1409  5               -30             -52
H18   -0.2487  -0.1493  -0.3890  -1566           328             -3301
H19   -0.2635  0.0373   -0.2329  -18             3               -3
H20   -0.1922  0.0033   0.1137   -2              2               8
H21   -0.2392  0.2192   0.0305   1               21              6
H22   0.0292   0.1424   -0.0480  3               0               0
H23   -0.0135  0.0658   0.2462   2               2               -8
H24   0.1819   0.1335   0.4030   -6              -1              12
H25   0.4208   0.2448   0.3959   -12             -2              -17
H26   0.4857   0.3131   0.1508   18              6               -7
H27   -0.0393  -0.1958  0.0467   -2              -1              11
H28   -0.0280  -0.3818  -0.1158  3               4               8

CO/C(CSC)=N\CCc1ccccc1

atom  x (nm)   y (nm)   z (nm)   Fx (kJ/mol/nm)  Fy (kJ/mol/nm)  Fz (kJ/mol/nm)
C1    0.0696   0.2209   0.3294   -362            5251            -2665
O2    0.0518   0.2046   0.1891   -47             15              -149
C3    -0.0564  0.1365   0.1430   50              29              51
C4    -0.1429  0.0600   0.2386   10              -8              -29
S5    -0.0632  -0.0935  0.2935   10              13              16
C6    -0.0505  -0.1790  0.1355   -14             5               2
N7    -0.0813  0.1300   0.0189   -19             -8              -29
C8    0.0109   0.1951   -0.0728  5               -3              -22
C9    -0.0083  0.1375   -0.2129  -40             -20             19
C10   0.0185   -0.0105  -0.2160  -14             24              -11
C11   0.1492   -0.0589  -0.2088  1               -12             12
C12   0.1747   -0.1956  -0.2060  9               -4              -5
C13   0.0693   -0.2863  -0.2108  11              15              -3
C14   -0.0612  -0.2392  -0.2187  -12             -5              2
C15   -0.0862  -0.1024  -0.2208  10              11              3
H16   -0.0111  0.2801   0.3723   -5              101             -24
H17   0.0760   0.1362   0.3738   392             -5498           2831
H18   0.1630   0.2748   0.3407   -24             87              -26
H19   -0.2356  0.0364   0.1871   -6              5               4
H20   -0.1656  0.1158   0.3291   -5              9               13
H21   -0.1492  -0.1954  0.0928   7               -1              4
H22   0.0105   -0.1234  0.0647   7               4               -5
H23   -0.0036  -0.2749  0.1564   -1              -6              1
H24   -0.0082  0.3027   -0.0740  -9              10              5
H25   0.1145   0.1815   -0.0409  14              -4              4
H26   0.0588   0.1891   -0.2817  11              6               -8
H27   -0.1106  0.1569   -0.2454  20              -4              6
H28   0.2318   0.0111   -0.2052  3               5               -1
H29   0.2767   -0.2312  -0.2005  -10             1               1
H30   0.0890   -0.3925  -0.2090  1               -16             0
H31   -0.1438  -0.3089  -0.2225  6               -3              -2
H32   -0.1880  -0.0660  -0.2250  -1              0               -1